**Heats of reaction, calculated (gas phase, 298.15 K, from a machine-learned potential, ±0.6 kcal/mol)**

reaction	type	heat of reaction (kcal/mol)	ΔG (kcal/mol)	log10 K
chloromethane, CCl + COCNC(C)=O → COCNC(=O)CCl + methane, C	reverse of the exchange of groups with methane	-2.7	-0.7	0.5
COC(Cl)NC(=O)CCl + hydrogen chloride, Cl → COCNC(=O)CCl + chlorine, ClCl	reverse of the chlorination of a saturated carbon	31.2	30.9	-22.6
chloroethane, CCCl + COCNC=O → COCNC(=O)CCl + methane, C	reverse of the exchange of groups with methane	-8.4	-6.1	4.4
COCN + O=C(O)CCl → COCNC(=O)CCl + water, O	reverse of the hydrolysis of the C(=O)-N bond	-8.0	-6.4	4.7
CC(CCS)C(C)(O)O → CC(=O)C(C)CCS + water, O	reverse of the hydration of the carbonyl group	4.0	-8.3	6.1
CC(=NO)C(C)CCS + water, O → CC(=O)C(C)CCS + hydroxylamine, NO	reverse of the oxime formation	10.1	8.2	-6.0
CC(CCS)C(=O)CCl + hydrogen chloride, Cl → CC(=O)C(C)CCS + chlorine, ClCl	reverse of the chlorination of a saturated carbon	24.8	23.9	-17.5
ethane, CC + CC(=O)CCCS → CC(=O)C(C)CCS + methane, C	reverse of the exchange of groups with methane	-3.3	-2.2	1.6